# Calculated reaction enthalpies from bond strengths (gas phase, 298.15 K, bond dissociation enthalpies in kJ/mol, from a machine-learned potential, ±2 kJ/mol)

COCC(C)C(C)(C)C + C → CC + COCC(C)C(C)C
Broken: C-C in COCC(C)C(C)(C)C 355.4, C-H in C 438.0
Formed: C-C in CC 376.5, C-H in COCC(C)C(C)C 402.1
ΔH = 793.4 - 778.6 = 14.8 kJ/mol

CC(C)c1ccc(-c2ccc(Cl)cc2)[nH]1 + Br → CC(C)Br + Clc1ccc(-c2ccc[nH]2)cc1
Broken: C-C in CC(C)c1ccc(-c2ccc(Cl)cc2)[nH]1 456.2, Br-H in Br 364.7
Formed: C-Br in CC(C)Br 297.8, C-H in Clc1ccc(-c2ccc[nH]2)cc1 501.5
ΔH = 820.9 - 799.3 = 21.6 kJ/mol